Geometry (calculated, isolated molecules, Å, at the energy minimum)

24
C7H11F3OS2
H -1.91 0.86 -0.64
H -2.96 -1.68 -1.80
O 1.65 1.45 1.26
H -0.09 -0.81 -2.44
S 0.98 -1.05 1.90
H -0.54 -2.41 -1.89
S -0.99 1.21 1.45
C -0.93 0.59 -0.24
F 3.28 2.86 1.19
F 1.70 3.21 2.62
F 3.10 1.62 2.95
H -1.43 -1.44 0.23
C 2.41 2.27 2.00
H 0.90 -2.34 -0.03
H -2.50 -0.12 -2.48
C -2.22 -1.17 -2.41
H -0.18 1.14 -0.80
C 0.65 0.72 2.00
H 1.47 -0.72 -0.42
C 0.71 -1.28 0.13
C -0.82 -1.36 -1.83
H 0.70 0.97 3.06
H -2.27 -1.59 -3.42
C -0.69 -0.91 -0.37
SMILES: CC[C@H]1CS[C@@H](OC(F)(F)F)SC1